Calculated vibrations (gas phase, harmonic)

**N#Cc1cc2cccc(Cc3ccccc3)c2[nH]1, C16H12N2**

Harmonic vibrations (cm^-1): 27, 37, 53, 94, 112, 161, 199, 242, 257, 287, 312, 410, 413, 445, 463, 470, 483, 517, 568, 573, 581, 607, 628, 642, 658, 713, 733, 758, 769, 788, 824, 836, 864, 882, 907, 925, 948, 978, 992, 999, 1009, 1018, 1049, 1054, 1076, 1100, 1158, 1174, 1182, 1199, 1204, 1225, 1245, 1264, 1311, 1332, 1343, 1361, 1369, 1387, 1437, 1467, 1478, 1490, 1532, 1537, 1572, 1631, 1639, 1652, 1659, 2279, 3027, 3075, 3165, 3172, 3174, 3188, 3190, 3197, 3206, 3209, 3262, 3628
Zero-point energy: 148.8 kcal/mol
Entropy at 298.15 K (vibrations below 60 cm^-1 counted as 60): 496.5 J/(mol K)
Rotational constants (GHz): 0.543, 0.384, 0.254

**N#Cc1cc2cccc(S)c2[nH]1, C9H6N2S**

Harmonic vibrations (cm^-1): 92, 111, 135, 144, 207, 243, 269, 386, 428, 440, 477, 480, 515, 574, 581, 614, 659, 694, 756, 784, 832, 873, 915, 950, 966, 984, 998, 1068, 1155, 1166, 1226, 1234, 1326, 1343, 1374, 1428, 1464, 1531, 1565, 1618, 1658, 2281, 2678, 3190, 3200, 3212, 3264, 3660
Zero-point energy: 79.7 kcal/mol
Entropy at 298.15 K (vibrations below 60 cm^-1 counted as 60): 414.5 J/(mol K)
Rotational constants (GHz): 1.390, 0.614, 0.427

**N#Cc1cccc2cc(Br)[nH]c12, C9H5BrN2**

Harmonic vibrations (cm^-1): 89, 96, 122, 194, 247, 284, 297, 403, 416, 421, 464, 561, 562, 596, 626, 634, 685, 752, 779, 817, 873, 922, 945, 983, 1021, 1077, 1122, 1186, 1217, 1267, 1307, 1343, 1364, 1438, 1473, 1522, 1555, 1635, 1658, 2274, 3193, 3205, 3217, 3272, 3658
Zero-point energy: 74.0 kcal/mol
Entropy at 298.15 K (vibrations below 60 cm^-1 counted as 60): 414.2 J/(mol K)
Rotational constants (GHz): 1.357, 0.389, 0.302

**N#Cc1cccc2cc(C(=O)O)[nH]c12, C10H6N2O2**

Harmonic vibrations (cm^-1): 70, 91, 92, 132, 155, 257, 266, 341, 362, 404, 460, 517, 523, 555, 572, 574, 599, 630, 642, 651, 736, 754, 776, 805, 848, 877, 929, 986, 986, 1024, 1077, 1127, 1178, 1188, 1232, 1269, 1318, 1348, 1359, 1421, 1461, 1478, 1537, 1588, 1633, 1659, 1793, 2276, 3194, 3205, 3217, 3270, 3640, 3779
Zero-point energy: 89.9 kcal/mol
Entropy at 298.15 K (vibrations below 60 cm^-1 counted as 60): 435.0 J/(mol K)
Rotational constants (GHz): 1.241, 0.497, 0.355